## Calculated heats of reaction (isolated molecules, 298.15 K, machine-learned potential, ±0.7 kcal/mol)

reaction                                                                                           type                                           reaction enthalpy (kcal/mol)  Gibbs energy of reaction (kcal/mol)  log10 K
CCC1CCC(NC(C)=O)CC1 + methane, C -> ethane, CC + CC(=O)NC1CCC(C)CC1                                exchange of groups with methane                2.1                           1.3                                  -1.0
C=CCCCOO + hydrogen chloride, Cl -> OOCCCCCCl                                                      addition of hydrogen chloride to the C=C bond  -14.4                         -3.5                                 2.6
CC(=O)OC1CC(=O)N(C(C)C)C1 + chlorine, ClCl -> CC(=O)OC1CN(C(C)C)C(=O)C1Cl + hydrogen chloride, Cl  chlorination of a saturated carbon             -26.2                         -25.6                                18.8